## Calculated bonds broken and formed (gas phase, 298.15 K, bond dissociation enthalpies in kJ/mol, from a machine-learned potential, ±2 kJ/mol)

CC(=O)OC=CCC(C)(C)C + N -> CC(C)(C)CN + C=COC(C)=O; broken C-C in CC(=O)OC=CCC(C)(C)C 437, N-H in N 449; formed C-N in CC(C)(C)CN 360, C-H in C=COC(C)=O 477; ΔH 886 - 837 = 49 kJ/mol

CC(=O)OC=CCC1CC1 + O -> OC=CCC1CC1 + CC(=O)O; broken C-O in CC(=O)OC=CCC1CC1 420, O-H in O 496; formed C-O in OC=CCC1CC1 457, O-H in CC(=O)O 457; ΔH 916 - 914 = 2 kJ/mol